Bonds broken and formed, calculated (gas phase, 298.15 K, bond dissociation enthalpies in kJ/mol, machine-learned potential, ±1.9 kJ/mol)

C=CCCO[SiH2]Br + [H][H] (hydrogen) → CCO[SiH2]Br + C=C (ethylene)
Broken: C-C in C=CCCO[SiH2]Br 423.8, H-H in [H][H] (hydrogen) 435.4
Formed: C-H in CCO[SiH2]Br 430.0, C-H in C=C (ethylene) 462.1
ΔH = 859.2 - 892.1 = -32.9 kJ/mol

CSCC=NCO + OO (hydrogen peroxide) → O (water) + CSCC(O)=NCO
Broken: H-C in CSCC=NCO 413.1, O-O in OO (hydrogen peroxide) 209.5
Formed: H-O in O (water) 496.4, C-O in CSCC(O)=NCO 451.6
ΔH = 622.6 - 948.0 = -325.4 kJ/mol